Proton affinities, computed (isolated molecules, 298.15 K, ±0.5 kcal/mol):

**CNC(=O)CC(N)=O**

| ion formed | atom | proton affinity (kcal/mol) |
| --- | --- | --- |
| CNC(=[OH+])CC(N)=O | O | 221.1 |

**N#CCOc1cccc(S)c1**

| ion formed | atom | proton affinity (kcal/mol) |
| --- | --- | --- |
| N#CCOc1cccc([SH2+])c1 | S | 187.0 |
| [NH+]#CCOc1cccc(S)c1 | N | 185.1 |
| N#CC[OH+]c1cccc(S)c1 | O | 174.9 |